Distorted molecules: calculated positions (Å), relaxed positions (Å), forces (kcal/mol/Å, ±0.2) and work on the way back, half of force times distance (kcal/mol); atoms in the order of the SMILES, hydrogens last

## CC(=O)NC#CCCC#N

atom	x (Å)	y (Å)	z (Å)	x0 (Å)	y0 (Å)	z0 (Å)	Fx (kcal/mol/Å)	Fy (kcal/mol/Å)	Fz (kcal/mol/Å)	work (kcal/mol)
C1	-0.404	2.510	0.345	-0.380	2.420	0.262	8.4	-119.1	-316.3	18.6
C2	0.950	2.494	-0.658	0.873	2.570	-0.549	-117.4	114.0	92.6	13.9
O3	1.224	3.617	-0.985	1.269	3.609	-1.026	30.5	21.3	-34.7	1.3
N4	1.667	1.460	-0.893	1.611	1.405	-0.742	-107.2	-175.0	86.8	14.4
C5	1.221	0.158	-0.388	1.260	0.188	-0.286	3.0	-23.5	17.9	0.6
C6	0.895	-0.933	0.145	0.916	-0.879	0.157	50.9	138.9	-56.7	3.9
C7	0.368	-2.123	0.651	0.379	-2.152	0.628	35.4	-82.1	79.9	0.5
C8	-0.773	-2.571	-0.127	-0.923	-2.525	-0.097	-159.6	11.1	11.4	12.4
C9	-1.919	-1.503	0.059	-1.935	-1.481	0.063	118.8	-118.3	-26.4	-2.3
N10	-2.617	-0.674	0.315	-2.707	-0.632	0.202	-87.7	96.8	26.8	4.5
H11	-1.122	1.702	-0.259	-1.056	1.700	-0.198	30.8	49.3	41.7	2.2
H12	-0.228	2.146	1.144	-0.142	2.043	1.256	51.7	-101.8	240.1	20.9
H13	-0.762	3.394	0.276	-0.857	3.390	0.335	-49.2	132.8	-7.5	1.9
H14	2.453	1.477	-1.346	2.444	1.510	-1.298	122.5	8.5	-73.8	-2.2
H15	1.084	-3.005	0.504	1.107	-2.945	0.462	-6.1	31.9	12.2	0.6
H16	0.154	-2.095	1.857	0.195	-2.103	1.701	8.2	1.3	-70.6	5.7
H17	-1.392	-3.492	0.195	-1.321	-3.462	0.293	41.1	21.7	-5.0	1.5
H18	-0.751	-2.581	-1.192	-0.734	-2.655	-1.161	25.8	-7.7	-18.4	0.2

Sum of the work: 98.6 kcal/mol. Energy above the relaxed shape: 97.6 kcal/mol

## COC[C@H](O)[C@@H](O)Cc1cccs1

atom	x (Å)	y (Å)	z (Å)	x0 (Å)	y0 (Å)	z0 (Å)	Fx (kcal/mol/Å)	Fy (kcal/mol/Å)	Fz (kcal/mol/Å)	work (kcal/mol)
C1	-1.612	-3.208	-2.078	-1.612	-3.208	-2.078	0.3	0.5	-0.4	0.0
O2	-1.268	-2.385	-0.985	-1.268	-2.385	-0.985	0.5	0.9	0.2	0.0
C3	-0.129	-1.588	-1.259	-0.129	-1.588	-1.259	0.9	-1.1	1.9	0.0
C4	0.281	-0.828	-0.012	0.281	-0.828	-0.012	-12.9	-18.7	22.3	0.0
O5	0.759	-1.729	1.017	0.848	-1.686	0.957	167.9	88.6	-126.3	13.2
C6	-0.880	-0.038	0.597	-0.880	-0.038	0.597	-1.5	1.1	-1.7	0.0
O7	-1.777	-0.923	1.252	-1.777	-0.923	1.252	-1.5	1.9	-1.5	0.0
C8	-0.413	0.950	1.660	-0.413	0.950	1.660	-0.2	0.0	0.5	0.0
C9	0.470	2.026	1.118	0.470	2.026	1.118	-0.2	-0.2	-0.1	0.0
C10	1.834	2.111	1.180	1.834	2.111	1.180	-0.3	-0.3	0.0	0.0
C11	2.356	3.251	0.507	2.356	3.251	0.507	0.5	0.8	-0.5	0.0
C12	1.377	4.014	-0.059	1.377	4.014	-0.059	-0.2	-0.9	0.5	0.0
S13	-0.176	3.350	0.226	-0.176	3.350	0.226	0.3	0.2	-0.2	0.0
H14	-0.791	-3.886	-2.322	-0.791	-3.886	-2.322	0.0	-0.2	-0.1	0.0
H15	-2.485	-3.786	-1.789	-2.485	-3.786	-1.789	-0.1	-0.1	0.0	0.0
H16	-1.850	-2.607	-2.960	-1.850	-2.607	-2.960	-0.1	-0.1	0.0	0.0
H17	0.702	-2.225	-1.576	0.702	-2.225	-1.576	0.2	-0.5	-0.4	0.0
H18	-0.359	-0.880	-2.066	-0.359	-0.880	-2.066	0.6	0.1	0.6	0.0
H19	1.063	-0.127	-0.311	1.063	-0.127	-0.311	5.0	-5.5	7.0	0.0
H20	0.108	-2.045	1.460	0.108	-2.045	1.460	-158.8	-68.1	98.1	0.0
H21	-1.394	0.507	-0.204	-1.394	0.507	-0.204	-0.6	0.8	-0.1	0.0
H22	-2.060	-1.564	0.588	-2.060	-1.564	0.588	0.4	0.3	0.5	0.0
H23	-1.302	1.371	2.129	-1.302	1.371	2.129	0.0	0.0	-0.1	0.0
H24	0.130	0.397	2.426	0.130	0.397	2.426	0.1	0.1	-0.3	0.0
H25	2.437	1.374	1.690	2.437	1.374	1.690	0.0	0.1	0.2	0.0
H26	3.406	3.493	0.450	3.406	3.493	0.450	-0.3	0.0	0.1	0.0
H27	1.482	4.929	-0.617	1.482	4.929	-0.617	0.1	0.5	-0.3	0.0

Sum of the work: 13.2 kcal/mol. Energy above the relaxed shape: 11.6 kcal/mol